Calculated positions (Å), relaxed positions (Å), forces (kcal/mol/Å, ±0.2) and work on the way back, half of force times distance (kcal/mol), distorted molecules. Atoms in the order of the SMILES, hydrogens last

## C#CCC(=O)OCC#CC

atom x y z x0 y0 z0 Fx Fy Fz work
C1 0.119 -4.548 -2.227 0.111 -4.582 -2.172 -5.5 -15.4 -10.0 0.0
C2 0.289 -3.551 -1.571 0.348 -3.605 -1.509 7.1 -10.2 -12.3 0.1
C3 0.636 -2.380 -0.784 0.648 -2.432 -0.702 -23.9 -38.1 5.6 1.1
C4 -0.328 -1.277 -0.942 -0.342 -1.302 -0.892 -19.9 13.3 27.1 0.7
O5 -1.342 -1.322 -1.605 -1.309 -1.310 -1.603 31.8 19.9 19.8 0.7
O6 0.078 -0.258 -0.051 0.023 -0.259 -0.128 -42.1 -12.4 -44.9 2.9
C7 -0.843 0.857 -0.174 -0.866 0.871 -0.223 -14.9 10.1 -36.2 1.1
C8 -0.406 1.922 0.694 -0.370 1.917 0.658 -24.8 -62.5 -51.4 0.6
C9 -0.048 2.777 1.407 0.015 2.802 1.379 50.5 81.8 63.5 1.7
C10 0.516 3.864 2.260 0.485 3.868 2.258 -132.6 22.7 -54.0 2.2
H11 -0.069 -5.443 -2.822 -0.105 -5.439 -2.759 3.7 20.4 13.8 0.4
H12 1.603 -2.059 -0.967 1.641 -2.047 -0.933 44.5 17.6 -17.9 0.6
H13 0.708 -2.703 0.246 0.659 -2.685 0.359 -9.1 5.1 12.0 0.9
H14 -1.889 0.577 0.051 -1.868 0.557 0.061 14.5 -6.1 2.4 0.2
H15 -0.896 1.194 -1.274 -0.901 1.208 -1.257 7.8 -10.0 36.6 0.2
H16 -0.300 4.119 2.980 -0.260 4.100 3.016 18.4 0.5 -8.0 0.2
H17 0.711 4.756 1.670 0.691 4.772 1.689 0.4 -1.3 -1.9 0.0
H18 1.319 3.606 2.755 1.402 3.565 2.761 94.2 -35.6 55.8 4.8

Sum of the work: 18.5 kcal/mol. Energy above the relaxed shape: 17.9 kcal/mol

## COC(=O)CC(=O)NCc1ccc([N+](=O)[O-])cc1

atom x y z x0 y0 z0 Fx Fy Fz work
C1 -2.602 -0.869 -4.163 -2.604 -0.864 -4.046 196.3 204.1 8.9 0.8
O2 -1.295 -1.367 -3.647 -1.343 -1.426 -3.649 26.2 -19.1 14.8 -0.1
C3 -1.149 -1.763 -2.349 -1.241 -1.708 -2.351 -247.3 115.7 15.6 14.5
O4 -2.205 -1.455 -1.550 -2.129 -1.497 -1.557 119.2 -38.7 -71.8 5.6
C5 -0.047 -2.474 -1.983 0.089 -2.340 -2.038 191.7 -26.4 -59.2 12.9
C6 0.862 -2.175 -0.737 0.721 -2.022 -0.689 -519.4 46.4 -10.7 39.9
O7 1.920 -2.216 -0.699 1.935 -2.062 -0.572 392.5 -20.1 37.0 3.7
N8 -0.193 -1.748 0.310 -0.124 -1.760 0.329 174.1 -54.4 3.3 6.4
C9 0.336 -1.631 1.611 0.378 -1.418 1.647 102.7 104.4 -21.6 12.9
C10 0.572 0.070 1.897 0.624 0.061 1.810 97.9 -90.7 -95.0 7.1
C11 -0.261 0.890 2.521 -0.248 0.847 2.561 -96.7 21.1 93.0 0.8
C12 -0.096 2.256 2.629 -0.043 2.215 2.690 80.8 -15.6 -38.8 1.3
C13 1.246 2.819 1.902 1.049 2.778 2.053 -281.1 -13.9 168.1 40.7
N14 1.266 4.114 2.126 1.275 4.223 2.181 -52.1 202.9 81.4 13.1
O15 0.478 4.937 2.827 0.483 4.863 2.856 -5.5 -97.5 -15.9 3.4
O16 2.141 4.721 1.649 2.241 4.699 1.601 117.2 33.2 -74.4 7.3
C17 2.018 2.140 1.241 1.939 2.025 1.301 52.8 -240.8 -74.9 9.5
C18 1.658 0.599 1.213 1.721 0.660 1.185 3.5 83.4 17.7 2.4
H19 -3.201 -1.462 -3.864 -3.409 -1.561 -3.833 -188.2 -178.2 75.3 29.6
H20 -2.407 -0.830 -5.206 -2.517 -0.687 -5.110 -6.0 9.4 -14.0 0.3
H21 -2.818 0.141 -3.562 -2.781 0.066 -3.512 11.0 -44.5 -43.8 0.8
H22 -0.095 -3.539 -2.217 -0.059 -3.423 -2.076 -3.4 1.9 4.2 0.3
H23 1.013 -2.064 -3.044 0.812 -2.090 -2.808 -67.0 -27.1 58.4 14.0
H24 -1.111 -1.576 0.165 -1.098 -1.627 0.098 -75.5 7.4 -31.8 0.4
H25 1.404 -2.105 1.766 1.305 -1.969 1.792 -50.6 19.5 -15.7 3.6
H26 -0.254 -1.917 2.360 -0.347 -1.758 2.384 -60.0 -34.1 63.8 0.8
H27 -1.031 0.251 3.120 -1.098 0.388 3.050 16.3 45.6 -19.9 3.3
H28 -0.620 2.931 3.292 -0.708 2.838 3.267 -1.9 -1.0 -8.5 0.2
H29 2.918 2.365 0.847 2.779 2.508 0.828 57.4 26.9 -32.4 -1.8
H30 2.348 0.023 0.671 2.396 0.047 0.603 15.0 -19.6 -12.9 0.6

Sum of the work: 234.3 kcal/mol. Energy above the relaxed shape: 251.9 kcal/mol

## CC#CC/N=C(\CS)OC

atom x y z x0 y0 z0 Fx Fy Fz work
C1 0.533 3.068 -2.481 0.501 3.070 -2.477 -38.6 3.1 9.4 0.6
C2 0.537 2.298 -1.235 0.518 2.344 -1.211 2.7 26.7 -11.2 0.5
C3 0.542 1.796 -0.146 0.544 1.753 -0.159 3.0 -29.5 23.4 0.5
C4 0.589 0.999 1.125 0.561 1.017 1.109 -46.2 33.8 -27.7 1.2
N5 0.830 -0.393 0.943 0.763 -0.420 0.930 -57.9 -56.4 -29.3 2.9
C6 -0.217 -1.082 0.505 -0.222 -1.099 0.514 49.4 36.8 21.6 -0.3
C7 -1.614 -0.600 0.179 -1.604 -0.638 0.157 20.1 -56.9 -2.3 1.2
S8 -2.650 -0.656 1.621 -2.705 -0.668 1.605 -16.5 30.3 11.9 0.2
O9 -0.137 -2.406 0.339 -0.128 -2.435 0.360 10.1 -4.8 0.6 0.1
C10 1.120 -2.982 0.699 1.126 -3.006 0.728 -4.8 -32.0 14.5 0.6
H11 0.366 4.152 -2.358 0.355 4.133 -2.307 3.5 -11.7 8.6 0.3
H12 -0.334 2.710 -3.056 -0.306 2.715 -3.117 12.9 2.8 -5.8 0.4
H13 1.446 2.941 -2.997 1.441 2.937 -3.009 18.6 -5.9 -17.6 0.1
H14 -0.393 1.210 1.630 -0.363 1.219 1.660 21.5 -4.9 -0.1 0.3
H15 1.380 1.420 1.670 1.381 1.386 1.721 21.2 9.8 26.3 0.5
H16 -2.005 -1.252 -0.610 -2.010 -1.268 -0.628 0.3 4.6 4.5 -0.1
H17 -1.588 0.370 -0.178 -1.590 0.392 -0.186 -1.3 45.6 -12.7 0.6
H18 -2.588 -1.932 1.865 -2.550 -1.971 1.864 4.2 -24.5 0.7 0.6
H19 1.026 -4.080 0.598 1.015 -4.073 0.571 -5.1 15.3 -6.2 0.2
H20 1.356 -2.810 1.746 1.353 -2.787 1.768 -1.7 8.8 -0.1 0.1
H21 1.935 -2.636 0.094 1.923 -2.603 0.107 4.6 8.9 -8.5 0.1

Sum of the work: 10.3 kcal/mol. Energy above the relaxed shape: 10.4 kcal/mol

## C=CC[C@H]1C[C@H]1CC(C)=O

atom x y z x0 y0 z0 Fx Fy Fz work
C1 -1.322 1.670 -1.213 -1.166 1.573 -1.229 34.5 -142.3 18.0 9.4
C2 -0.743 0.620 -1.894 -0.732 0.560 -1.977 -44.8 -17.0 15.8 -0.4
C3 -0.789 -0.946 -1.495 -0.738 -0.888 -1.577 24.3 41.2 -57.2 4.2
C4 -1.450 -1.192 -0.163 -1.313 -1.175 -0.215 197.0 -45.1 -40.2 14.2
C5 -0.711 -2.226 0.675 -0.797 -2.353 0.565 -120.8 -237.2 -10.4 20.8
C6 -0.626 -0.956 1.058 -0.519 -0.956 1.047 74.2 148.4 82.0 3.5
C7 0.848 -0.414 0.940 0.875 -0.397 1.013 -16.1 9.4 99.8 3.5
C8 0.933 1.117 1.414 0.934 1.085 1.337 -123.9 -28.8 -9.8 0.8
C9 2.135 1.636 0.866 2.157 1.817 0.853 39.6 177.6 -26.4 16.7
O10 -0.063 1.746 1.949 0.059 1.640 1.963 102.1 -56.3 -41.8 8.9
H11 -1.605 1.482 -0.191 -1.561 1.420 -0.233 -10.5 3.9 2.4 -0.4
H12 -1.213 2.597 -1.531 -1.132 2.588 -1.598 5.4 95.0 -34.8 1.0
H13 -0.373 0.746 -2.899 -0.341 0.770 -2.968 5.2 7.8 -3.6 0.3
H14 0.378 -1.187 -1.602 0.281 -1.278 -1.642 -60.7 -3.5 15.7 2.8
H15 -1.295 -1.554 -2.385 -1.301 -1.455 -2.325 21.6 31.0 42.8 2.8
H16 -2.333 -0.917 0.016 -2.373 -0.973 -0.128 -164.1 30.1 16.8 1.2
H17 -1.530 -3.102 1.188 -1.495 -2.959 1.123 53.8 65.2 -20.4 6.3
H18 0.032 -2.905 0.245 0.027 -2.898 0.127 3.6 23.9 -2.7 0.2
H19 -1.115 -0.580 2.026 -1.094 -0.624 1.901 14.8 -12.2 -40.5 3.0
H20 1.371 -0.639 0.002 1.362 -0.571 0.053 -5.7 8.6 9.2 0.6
H21 1.477 -0.928 1.854 1.505 -0.893 1.760 -30.3 18.4 -51.2 2.3
H22 3.087 1.108 1.030 3.060 1.247 1.073 -14.7 4.6 -3.1 0.5
H23 2.155 2.865 1.305 2.211 2.802 1.306 14.7 -78.5 -15.5 2.9
H24 2.016 2.058 -0.270 2.091 1.916 -0.232 1.1 -44.2 55.1 4.2

Sum of the work: 109.1 kcal/mol. Energy above the relaxed shape: 113.3 kcal/mol